## Bond dissociation enthalpy by substituent, calculated (isolated molecules, 298.15 K, ±0.6 kcal/mol)

substituent: molecule | product | bond dissociation enthalpy (kcal/mol)
tert-butyl: CC(C)(C)c1ccc(Cc2ccccc2)[nH]1 | CC(C)(C)c1[c]cc(Cc2ccccc2)[nH]1 + [H] | 118.7
cyclopropyl: c1ccc(Cc2ccc(C3CC3)[nH]2)cc1 | [c]1cc(Cc2ccccc2)[nH]c1C1CC1 + [H] | 119.1
2-thienyl: c1ccc(Cc2ccc(-c3cccs3)[nH]2)cc1 | [c]1cc(Cc2ccccc2)[nH]c1-c1cccs1 + [H] | 119.4
methoxycarbonyl: COC(=O)c1ccc(Cc2ccccc2)[nH]1 | COC(=O)c1[c]cc(Cc2ccccc2)[nH]1 + [H] | 119.9
bromo: Brc1ccc(Cc2ccccc2)[nH]1 | Brc1[c]cc(Cc2ccccc2)[nH]1 + [H] | 120.4